Interaction energies (calculated, gas phase, molecules kept rigid in the shapes that they have in contact, zero with the same shapes far apart, ±0.1 kcal/mol)

tetrahydrofuran, C1CCOC1 and cyclopentane, C1CCCC1, C···C:

| distance (Å) | energy (kcal/mol) |
| --- | --- |
| 3.29 | -1.4 |
| 3.49 | -3.2 |
| 3.69 | -3.5 |
| 3.89 | -3.3 |
| 4.09 | -2.9 |
| 4.39 | -2.2 |
| 4.69 | -1.6 |
| 5.19 | -0.9 |
| 5.69 | -0.5 |
| 6.69 | -0.2 |
| 7.69 | -0.1 |
| 9.69 | 0.0 |

CC[C@@H](N)Cl and 2-pyridone, O=c1cccc[nH]1, Cl···H:

| distance (Å) | energy (kcal/mol) |
| --- | --- |
| 1.90 | -6.2 |
| 2.10 | -12.5 |
| 2.30 | -13.9 |
| 2.50 | -13.1 |
| 2.70 | -11.6 |
| 3.00 | -9.0 |
| 3.30 | -6.8 |
| 3.80 | -4.2 |
| 4.30 | -2.7 |
| 5.30 | -1.2 |
| 6.30 | -0.6 |
| 8.30 | -0.2 |

[SiH3]c1ccn[nH]1 and pyridine, c1ccncc1, H···N:

| distance (Å) | energy (kcal/mol) |
| --- | --- |
| 1.52 | -3.7 |
| 1.72 | -9.1 |
| 1.92 | -10.3 |
| 2.12 | -9.7 |
| 2.32 | -8.4 |
| 2.62 | -6.3 |
| 2.92 | -4.7 |
| 3.42 | -2.8 |
| 3.92 | -1.7 |
| 4.92 | -0.7 |
| 5.92 | -0.4 |
| 7.92 | -0.1 |

N[C@@H](O)C(=O)O and thiophene, c1ccsc1, H···C:

| distance (Å) | energy (kcal/mol) |
| --- | --- |
| 1.89 | -2.6 |
| 2.09 | -4.9 |
| 2.29 | -5.4 |
| 2.49 | -5.1 |
| 2.69 | -4.5 |
| 2.99 | -3.5 |
| 3.29 | -2.7 |
| 3.79 | -1.7 |
| 4.29 | -1.1 |
| 5.29 | -0.5 |
| 6.29 | -0.2 |
| 8.29 | -0.1 |

FC(F)/C=C/P and chloromethane, CCl, P···Cl:

| distance (Å) | energy (kcal/mol) |
| --- | --- |
| 3.89 | -2.6 |
| 4.09 | -3.6 |
| 4.29 | -3.8 |
| 4.49 | -3.6 |
| 4.69 | -3.3 |
| 4.99 | -2.7 |
| 5.29 | -2.2 |
| 5.79 | -1.4 |
| 6.29 | -1.0 |
| 7.29 | -0.5 |
| 8.29 | -0.3 |
| 10.29 | -0.1 |

carbon dioxide, O=C=O and hydrazine, NN, C···N:

| distance (Å) | energy (kcal/mol) |
| --- | --- |
| 2.45 | -1.3 |
| 2.65 | -3.7 |
| 2.85 | -4.2 |
| 3.05 | -4.0 |
| 3.25 | -3.4 |
| 3.55 | -2.5 |
| 3.85 | -1.8 |
| 4.35 | -1.0 |
| 4.85 | -0.6 |
| 5.85 | -0.3 |
| 6.85 | -0.1 |
| 8.85 | 0.0 |